## Electron affinities of radicals (calculated, gas phase, 298.15 K, ±0.02 eV)

radical: anion; electron affinity (eV)
- N#CC1=CC=C(c2ccccc2)[N]1: N#Cc1ccc(-c2ccccc2)[n-]1; 3.088
- N#CC1=CC=C(C(=O)O)[N]1: N#Cc1ccc(C(=O)O)[n-]1; 3.720
- N#CC1=CC=C(C#N)[N]1: N#Cc1ccc(C#N)[n-]1; 3.942
- N#Cc1ccc(C([O])=O)[nH]1: N#Cc1ccc(C(=O)[O-])[nH]1; 4.276